**Conformers, calculated (isolated molecules, atoms numbered as in the SMILES, hydrogens last, from a machine-learned potential, ±0.1 kcal/mol)**

Cc1ccc(CC(=N)OCC2CC2)cc1

conformer: shape, energy above the lowest (kcal/mol)
- 1: C4-C5-C6-C7 -88°; C5-C6-C7-N8 1°; C6-C7-O9-C10 180°; C7-O9-C10-C11 -178°; O9-C10-C11-C12 82°, 0.00
- 2: C4-C5-C6-C7 -90°; C5-C6-C7-N8 1°; C6-C7-O9-C10 180°; C7-O9-C10-C11 -79°; O9-C10-C11-C12 -145°, 0.09
- 3: C4-C5-C6-C7 -95°; C5-C6-C7-N8 0°; C6-C7-O9-C10 179°; C7-O9-C10-C11 -78°; O9-C10-C11-C12 -145°, 0.10
- 4: C4-C5-C6-C7 99°; C5-C6-C7-N8 -1°; C6-C7-O9-C10 -180°; C7-O9-C10-C11 179°; O9-C10-C11-C12 -36°, 0.84

O=C(O)CCCCc1ccc(C(F)(F)F)cc1

- 1: O1-C2-O3-H18 1°; O1-C2-C4-C5 13°; C2-C4-C5-C6 69°; C4-C5-C6-C7 -177°; C5-C6-C7-C8 -63°, 0.00
- 2: O1-C2-O3-H18 -1°; O1-C2-C4-C5 -13°; C2-C4-C5-C6 -69°; C4-C5-C6-C7 177°; C5-C6-C7-C8 63°, 0.01
- 3: O1-C2-O3-H18 1°; O1-C2-C4-C5 12°; C2-C4-C5-C6 70°; C4-C5-C6-C7 -178°; C5-C6-C7-C8 -179°, 0.04
- 4: O1-C2-O3-H18 -1°; O1-C2-C4-C5 -10°; C2-C4-C5-C6 -69°; C4-C5-C6-C7 -179°; C5-C6-C7-C8 -60°, 0.26
- 5: O1-C2-O3-H18 0°; O1-C2-C4-C5 -1°; C2-C4-C5-C6 178°; C4-C5-C6-C7 -180°; C5-C6-C7-C8 -65°, 0.41

CCC(=O)C(=O)CC(=O)OC

- 1: C1-C2-C3-O4 -1°; C2-C3-C5-O6 -28°; C3-C5-C7-C8 -62°; C5-C7-C8-O9 -8°; C7-C8-O10-C11 180°, 0.00
- 2: C1-C2-C3-O4 111°; C2-C3-C5-O6 -24°; C3-C5-C7-C8 -61°; C5-C7-C8-O9 -14°; C7-C8-O10-C11 180°, 0.63
- 3: C1-C2-C3-O4 -1°; C2-C3-C5-O6 -12°; C3-C5-C7-C8 -61°; C5-C7-C8-O9 161°; C7-C8-O10-C11 180°, 0.83
- 4: C1-C2-C3-O4 0°; C2-C3-C5-O6 -1°; C3-C5-C7-C8 179°; C5-C7-C8-O9 98°; C7-C8-O10-C11 176°, 1.25
- 5: C1-C2-C3-O4 -105°; C2-C3-C5-O6 16°; C3-C5-C7-C8 58°; C5-C7-C8-O9 -159°; C7-C8-O10-C11 -179°, 1.41

CC(=O)O[C@H]1CCC[C@@H](CN)C1

- 1: C1-C2-O4-C5 180°; C2-O4-C5-C6 157°; C8-C9-C10-N11 -63°; C9-C10-N11-H26 173°; O4 on C5 equatorial; C10 on C9 equatorial, 0.00
- 2: C1-C2-O4-C5 -179°; C2-O4-C5-C6 82°; C8-C9-C10-N11 -63°; C9-C10-N11-H26 173°; O4 on C5 equatorial; C10 on C9 equatorial, 0.14
- 3: C1-C2-O4-C5 -179°; C2-O4-C5-C6 82°; C8-C9-C10-N11 -175°; C9-C10-N11-H26 -62°; O4 on C5 equatorial; C10 on C9 equatorial, 0.15
- 4: C1-C2-O4-C5 -179°; C2-O4-C5-C6 81°; C8-C9-C10-N11 -174°; C9-C10-N11-H26 169°; O4 on C5 equatorial; C10 on C9 equatorial, 0.16
- 5: C1-C2-O4-C5 -180°; C2-O4-C5-C6 82°; C8-C9-C10-N11 -62°; C9-C10-N11-H26 -57°; O4 on C5 equatorial; C10 on C9 equatorial, 0.17